# Computed isomers (isolated molecules, 298.15 K, from a machine-learned potential, ±0.4 kcal/mol)

## C6H10OS

isomer: relative enthalpy (kcal/mol)
C#CCCC[S@@](C)=O: 34.4
CC#CCC[S@@](C)=O: 31.6
CSC/C=C/CC=O: 0.0

## C3H6F2N2O

CN(CC(F)F)N=O: 67.6
N[C@@H](CC(F)F)N=O: 66.0
NNC(F)(F)[C@@H]1CO1: 62.3
NC/C(=N\O)C(F)F: 57.7
N[C@@H](F)C(=O)NCF: 10.3
O=C(NCF)NCF: 5.3
CNC(=O)NC(F)F: 0.0

## C6H7NO3

CO[C@@H]1C(=O)OC[C@@H]1C#N: 0.7
CO[C@@H]1C(=O)OC[C@H]1C#N: 0.0